## Bond strengths, computed (gas phase, 298.15 K, some bonds left out, from a machine-learned potential, ±2 kJ/mol)

### CN(C)CS(=O)(=O)NCC#N

bond	radicals formed	bond dissociation enthalpy (kJ/mol)
C-N	[CH3] + C[N]CS(=O)(=O)NCC#N	334
C-N	C[N]C + [CH2]S(=O)(=O)NCC#N	348
C-S	[CH2]N(C)C + N#CCN[S](=O)=O	289
N-S	CN(C)C[S](=O)=O + N#CC[NH]	282
C-N	CN(C)CS([NH])(=O)=O + [CH2]C#N	336
C-C	[CH2]NS(=O)(=O)CN(C)C + [C]#N	473
C-H	[CH2]N(C)CS(=O)(=O)NCC#N + [H]	392
C-H	CN(C)[CH]S(=O)(=O)NCC#N + [H]	376
N-H	CN(C)CS(=O)(=O)[N]CC#N + [H]	438
C-H	CN(C)CS(=O)(=O)N[CH]C#N + [H]	371

### CCCOCO

bond	radicals formed	bond dissociation enthalpy (kJ/mol)
C-C	[CH3] + [CH2]COCO	378
C-C	[CH2]C + [CH2]OCO	364
C-O	[CH2]CC + [O]CO	356
C-O	CCC[O] + [CH2]O	373
C-O	[CH2]OCCC + [OH]	408
C-H	[CH2]CCOCO + [H]	425
C-H	C[CH]COCO + [H]	417
C-H	CC[CH]OCO + [H]	402
C-H	CCCO[CH]O + [H]	402
O-H	CCCOC[O] + [H]	439

### COOC(=O)CC(C)=O

bond	radicals formed	bond dissociation enthalpy (kJ/mol)
C-O	[CH3] + CC(=O)CC(=O)O[O]	313
O-O	C[O] + CC(=O)CC([O])=O	158
C-O	CO[O] + CC(=O)C[C]=O	325
C-C	[CH2]C(=O)OOC + C[C]=O	329
C-C	COOC(=O)C[C]=O + [CH3]	359
C-H	COOC(=O)[CH]C(C)=O + [H]	390
C-H	[CH2]C(=O)CC(=O)OOC + [H]	404

### COC1CC(C(C)=O)CO1

bond	radicals formed	bond dissociation enthalpy (kJ/mol)
C-O	[CH3] + CC(=O)C1COC([O])C1	354
C-O	C[O] + CC(=O)C1C[CH]OC1	378
C-C	COC1C[CH]CO1 + C[C]=O	340
C-C	COC1CC([C]=O)CO1 + [CH3]	355
C-H	[CH2]OC1CC(C(C)=O)CO1 + [H]	408
C-H	CO[C]1CC(C(C)=O)CO1 + [H]	407
C-H	COC1[CH]C(C(C)=O)CO1 + [H]	420
C-H	COC1C[C](C(C)=O)CO1 + [H]	371
C-H	[CH2]C(=O)C1COC(OC)C1 + [H]	402
C-H	COC1CC(C(C)=O)[CH]O1 + [H]	396

### O=C(O)COC(=O)C(O)c1ccccc1

bond	radicals formed	bond dissociation enthalpy (kJ/mol)
C-O	O=[C]COC(=O)C(O)c1ccccc1 + [OH]	458
C-C	O=[C]O + [CH2]OC(=O)C(O)c1ccccc1	377
C-O	[O]CC(=O)O + O=[C]C(O)c1ccccc1	429
C-C	O=[C]OCC(=O)O + O[CH]c1ccccc1	333
C-O	O=C(O)COC(=O)[CH]c1ccccc1 + [OH]	332
C-C	O=C(O)COC(=O)[CH]O + [c]1ccccc1	366
O-H	[O]C(=O)COC(=O)C(O)c1ccccc1 + [H]	468
C-H	O=C(O)[CH]OC(=O)C(O)c1ccccc1 + [H]	392
C-H	O=C(O)COC(=O)[C](O)c1ccccc1 + [H]	323
O-H	[O]C(C(=O)OCC(=O)O)c1ccccc1 + [H]	460
C-H	O=C(O)COC(=O)C(O)c1[c]cccc1 + [H]	473
C-H	O=C(O)COC(=O)C(O)c1c[c]ccc1 + [H]	472
C-H	O=C(O)COC(=O)C(O)c1cc[c]cc1 + [H]	472

### CC(C)C1CC(Cl)C(=O)O1

bond	radicals formed	bond dissociation enthalpy (kJ/mol)
C-C	[CH3] + C[CH]C1CC(Cl)C(=O)O1	375
C-C	C[CH]C + O=C1O[CH]CC1Cl	376
C-Cl	CC(C)C1C[CH]C(=O)O1 + [Cl]	319
C-H	[CH2]C(C)C1CC(Cl)C(=O)O1 + [H]	427
C-H	C[C](C)C1CC(Cl)C(=O)O1 + [H]	410
C-H	CC(C)[C]1CC(Cl)C(=O)O1 + [H]	408
C-H	CC(C)C1[CH]C(Cl)C(=O)O1 + [H]	415
C-H	CC(C)C1C[C](Cl)C(=O)O1 + [H]	380

### C=CC(CO)CC(C=C)S(C)=O

bond	radicals formed	bond dissociation enthalpy (kJ/mol)
C-C	[CH]=C + C=CC(C[CH]CO)S(C)=O	418
C-C	C=C[CH]CC(C=C)S(C)=O + [CH2]O	308
C-O	[CH2]C(C=C)CC(C=C)S(C)=O + [OH]	408
C-C	C=C[CH]CO + [CH2]C(C=C)S(C)=O	324
C-C	[CH2]C(C=C)CO + C=C[CH]S(C)=O	324
C-C	C=CC(CO)C[CH]S(C)=O + [CH]=C	407
C-S	C=C[CH]CC(C=C)CO + C[S]=O	174
C-S	C=CC(CO)CC(C=C)[S]=O + [CH3]	237
C-H	[CH]=CC(CO)CC(C=C)S(C)=O + [H]	464
C-H	C=[C]C(CO)CC(C=C)S(C)=O + [H]	447
C-H	C=C[C](CO)CC(C=C)S(C)=O + [H]	353
C-H	C=CC([CH]O)CC(C=C)S(C)=O + [H]	402
O-H	C=CC(C[O])CC(C=C)S(C)=O + [H]	454
C-H	C=CC([CH]C(C=C)S(C)=O)CO + [H]	404
C-H	C=C[C](CC(C=C)CO)S(C)=O + [H]	357
C-H	C=[C]C(CC(C=C)CO)S(C)=O + [H]	455
C-H	[CH]=CC(CC(C=C)CO)S(C)=O + [H]	468
C-H	[CH2]S(=O)C(C=C)CC(C=C)CO + [H]	424

### NC1CCCN1

bond	radicals formed	bond dissociation enthalpy (kJ/mol)
C-N	[NH2] + [CH]1CCCN1	341
N-H	[NH]C1CCCN1 + [H]	417
C-H	N[C]1CCCN1 + [H]	379
C-H	NC1[CH]CCN1 + [H]	410
C-H	NC1C[CH]CN1 + [H]	409
C-H	NC1CC[CH]N1 + [H]	378
N-H	NC1CCC[N]1 + [H]	387